# Proton affinity by substituent (computed, gas phase, 298.15 K, machine-learned potential, ±0.5 kcal/mol)

substituent: molecule, product, proton affinity (kcal/mol)
cyano: N#CN1CCN(S)CC1, N#C[NH+]1CCN(S)CC1, 190.4
chloro: SN1CCN(Cl)CC1, SN1CC[NH+](Cl)CC1, 210.0
bromo: SN1CCN(Br)CC1, SN1CC[NH+](Br)CC1, 212.1
methoxy: CON1CCN(S)CC1, CO[NH+]1CCN(S)CC1, 216.9
isopropyl: CC(C)N1CCN(S)CC1, CC(C)[NH+]1CCN(S)CC1, 230.8